**Calculated conformers (isolated molecules, atoms numbered as in the SMILES, hydrogens last, ±0.1 kcal/mol)**

CC(=O)[C@@]12CCC[C@@H]1[C@@H](Cl)CC[C@@H](C)C2:

| conformer | shape | relative energy (kcal/mol) |
| --- | --- | --- |
| 1 | C1-C2-C4-C5 89° | 0.00 |
| 2 | C1-C2-C4-C5 54° | 1.40 |
| 3 | C1-C2-C4-C5 60° | 1.77 |
| 4 | C1-C2-C4-C5 -52° | 2.17 |
| 5 | C1-C2-C4-C5 44° | 2.40 |

CC(=O)[C@@]12CCC[C@@H]1[C@@H](Cl)CC[C@H](C)C2:

| conformer | shape | relative energy (kcal/mol) |
| --- | --- | --- |
| 1 | C1-C2-C4-C5 68° | 0.00 |
| 2 | C1-C2-C4-C5 56° | 1.00 |
| 3 | C1-C2-C4-C5 79° | 2.00 |
| 4 | C1-C2-C4-C5 -124° | 2.24 |